**Bond dissociation enthalpy by substituent, calculated (gas phase, 298.15 K, ±0.6 kcal/mol)**

substituent	molecule	product	bond dissociation enthalpy (kcal/mol)
methoxy	COCCCCCO	COCCC[CH]CO + [H]	97.2
hydroxy	OCCCCCO	OC[CH]CCCO + [H]	98.1
hydroxymethyl	OCCCCCCO	OC[CH]CCCCO + [H]	98.2
benzyl	OCCCCCCc1ccccc1	OC[CH]CCCCc1ccccc1 + [H]	98.3
methoxycarbonyl	COC(=O)CCCCCO	COC(=O)CCC[CH]CO + [H]	98.6
mercapto	OCCCCCS	OC[CH]CCCS + [H]	99.3
nitro	O=[N+]([O-])CCCCCO	O=[N+]([O-])CCC[CH]CO + [H]	99.5
ethyl	CCCCCCCO	CCCCC[CH]CO + [H]	99.9